Conformers (computed, isolated molecules, atoms numbered as in the SMILES, hydrogens last, ±0.004 eV):

COC(=O)[C@@H]1N[C@H](O)CC[C@H]1Oc1c[nH]cn1:

conformer  shape                                                                                                                                                                               energy above the lowest (eV)
1          C1-O2-C3-O4 0°; O2-C3-C5-N6 156°; N6-C7-O8-H24 37°; C10-C11-O12-C13 -166°; C11-O12-C13-C14 -174°; C3 on C5 axial; O8 on C7 axial; O12 on C11 axial; hydrogen bond O8-H···O4 2.22 Å  0.000
2          C1-O2-C3-O4 2°; O2-C3-C5-N6 -128°; N6-C7-O8-H24 49°; C10-C11-O12-C13 -77°; C11-O12-C13-C14 176°; C3 on C5 equatorial; O8 on C7 equatorial; O12 on C11 equatorial                    0.039
3          C1-O2-C3-O4 5°; O2-C3-C5-N6 -149°; N6-C7-O8-H24 49°; C10-C11-O12-C13 -143°; C11-O12-C13-C14 178°; C3 on C5 equatorial; O8 on C7 equatorial; O12 on C11 equatorial                   0.050
4          C1-O2-C3-O4 -1°; O2-C3-C5-N6 61°; N6-C7-O8-H24 51°; C10-C11-O12-C13 -83°; C11-O12-C13-C14 -176°; C3 on C5 equatorial; O8 on C7 equatorial; O12 on C11 equatorial                    0.076

COC(=O)[C@@H]1N[C@@H]2[C@H]1CC[C@@H]2C:

conformer  shape                              energy above the lowest (eV)
1          C1-O2-C3-O4 1°; O2-C3-C5-N6 -177°  0.000
2          C1-O2-C3-O4 0°; O2-C3-C5-N6 10°    0.078
3          C1-O2-C3-O4 -3°; O2-C3-C5-N6 -72°  0.149

COC(=O)[C@@H]1N[C@@H]2[C@H]1CC[C@H]2C:

conformer  shape                              energy above the lowest (eV)
1          C1-O2-C3-O4 1°; O2-C3-C5-N6 -176°  0.000
2          C1-O2-C3-O4 0°; O2-C3-C5-N6 1°     0.079
3          C1-O2-C3-O4 1°; O2-C3-C5-N6 -176°  0.128
4          C1-O2-C3-O4 -4°; O2-C3-C5-N6 -76°  0.130

COC(=O)[C@@H]1N[C@@H]2[C@@H](C)NN[C@@]2(S(C)(=O)=O)[C@@H]1S(C)(=O)=O:

conformer  shape                                                                                                           energy above the lowest (eV)
1          C1-O2-C3-O4 -6°; O2-C3-C5-N6 -6°; N11-C12-S13-C14 43°; C12-C17-S18-C19 -83°                                     0.000
2          C1-O2-C3-O4 10°; O2-C3-C5-N6 -171°; N11-C12-S13-C14 61°; C12-C17-S18-C19 161°                                   0.015
3          C1-O2-C3-O4 -7°; O2-C3-C5-N6 24°; N11-C12-S13-C14 78°; C12-C17-S18-C19 160°; hydrogen bond N6-H···O16 2.10 Å    0.027
4          C1-O2-C3-O4 10°; O2-C3-C5-N6 -163°; N11-C12-S13-C14 74°; C12-C17-S18-C19 157°; hydrogen bond N6-H···O16 2.17 Å  0.071
5          C1-O2-C3-O4 10°; O2-C3-C5-N6 -157°; N11-C12-S13-C14 -174°; C12-C17-S18-C19 50°                                  0.106